## Conformers, calculated (isolated molecules, atoms numbered as in the SMILES, hydrogens last, from a machine-learned potential, ±0.004 eV)

### C#CCOC(=O)c1cccc(S)c1

{"conformer": "1", "shape": "C2-C3-O4-C5 -180°; C3-O4-C5-O6 0°; O4-C5-C7-C8 0°; C10-C11-S12-H20 180°", "relative_energy_ev": 0.000}
{"conformer": "2", "shape": "C2-C3-O4-C5 179°; C3-O4-C5-O6 0°; O4-C5-C7-C8 180°; C10-C11-S12-H20 180°", "relative_energy_ev": 0.003}
{"conformer": "3", "shape": "C2-C3-O4-C5 -179°; C3-O4-C5-O6 0°; O4-C5-C7-C8 -179°; C10-C11-S12-H20 1°", "relative_energy_ev": 0.010}
{"conformer": "4", "shape": "C2-C3-O4-C5 -179°; C3-O4-C5-O6 0°; O4-C5-C7-C8 0°; C10-C11-S12-H20 -1°", "relative_energy_ev": 0.011}
{"conformer": "5", "shape": "C2-C3-O4-C5 -83°; C3-O4-C5-O6 -3°; O4-C5-C7-C8 178°; C10-C11-S12-H20 -1°", "relative_energy_ev": 0.023}

### CC[C@@H](C)C1CC1

{"conformer": "1", "shape": "C1-C2-C3-C4 62°; C2-C3-C5-C6 82°", "relative_energy_ev": 0.000}
{"conformer": "2", "shape": "C1-C2-C3-C4 174°; C2-C3-C5-C6 161°", "relative_energy_ev": 0.001}
{"conformer": "3", "shape": "C1-C2-C3-C4 176°; C2-C3-C5-C6 -72°", "relative_energy_ev": 0.066}
{"conformer": "4", "shape": "C1-C2-C3-C4 65°; C2-C3-C5-C6 -83°", "relative_energy_ev": 0.074}
{"conformer": "5", "shape": "C1-C2-C3-C4 70°; C2-C3-C5-C6 -32°", "relative_energy_ev": 0.083}

### COC[C@@H](O)/C=C/C(=O)OC

{"conformer": "1", "shape": "C1-O2-C3-C4 -175°; O2-C3-C4-O5 58°; C3-C4-O5-H18 -47°; C3-C4-C6-C7 -119°; C6-C7-C8-O9 1°; hydrogen bond O5-H···O2 2.25 Å", "relative_energy_ev": 0.000}
{"conformer": "2", "shape": "C1-O2-C3-C4 -175°; O2-C3-C4-O5 59°; C3-C4-O5-H18 -47°; C3-C4-C6-C7 -119°; C6-C7-C8-O9 179°; hydrogen bond O5-H···O2 2.25 Å", "relative_energy_ev": 0.037}
{"conformer": "3", "shape": "C1-O2-C3-C4 176°; O2-C3-C4-O5 -58°; C3-C4-O5-H18 47°; C3-C4-C6-C7 -128°; C6-C7-C8-O9 1°; hydrogen bond O5-H···O2 2.25 Å", "relative_energy_ev": 0.043}
{"conformer": "4", "shape": "C1-O2-C3-C4 80°; O2-C3-C4-O5 53°; C3-C4-O5-H18 -37°; C3-C4-C6-C7 -115°; C6-C7-C8-O9 1°; hydrogen bond O5-H···O2 2.22 Å", "relative_energy_ev": 0.049}
{"conformer": "5", "shape": "C1-O2-C3-C4 -175°; O2-C3-C4-O5 56°; C3-C4-O5-H18 -44°; C3-C4-C6-C7 106°; C6-C7-C8-O9 2°; hydrogen bond O5-H···O2 2.19 Å", "relative_energy_ev": 0.054}

### O=C(O)c1ccccc1Cc1ccc(S)c2c1CCN2

{"conformer": "1", "shape": "O1-C2-O3-H21 0°; O1-C2-C4-C5 -157°; C8-C9-C10-C11 -111°; C9-C10-C11-C12 41°; C13-C14-S15-H30 128°", "relative_energy_ev": 0.000}
{"conformer": "2", "shape": "O1-C2-O3-H21 0°; O1-C2-C4-C5 158°; C8-C9-C10-C11 111°; C9-C10-C11-C12 -38°; C13-C14-S15-H30 125°", "relative_energy_ev": 0.012}
{"conformer": "3", "shape": "O1-C2-O3-H21 0°; O1-C2-C4-C5 147°; C8-C9-C10-C11 111°; C9-C10-C11-C12 116°; C13-C14-S15-H30 -128°", "relative_energy_ev": 0.044}
{"conformer": "4", "shape": "O1-C2-O3-H21 0°; O1-C2-C4-C5 145°; C8-C9-C10-C11 117°; C9-C10-C11-C12 122°; C13-C14-S15-H30 128°", "relative_energy_ev": 0.058}